# Vibrations, calculated (gas phase, harmonic)

## CC(C)(CS)c1cc(/N=N/[C@@H]2CC[C@@]2(N)COc2cnno2)[nH]n1, C14H21N7O2S

Vibrational wavenumbers, cm⁻¹: 10, 16, 21, 30, 44, 54, 67, 77, 114, 129, 139, 157, 178, 196, 215, 230, 250, 257, 260, 281, 303, 311, 318, 325, 331, 353, 364, 383, 403, 432, 466, 492, 498, 525, 558, 577, 601, 627, 665, 673, 692, 726, 728, 730, 738, 748, 771, 791, 800, 831, 878, 880, 888, 926, 943, 944, 951, 963, 967, 986, 997, 1005, 1022, 1036, 1043, 1057, 1082, 1086, 1123, 1124, 1132, 1172, 1176, 1193, 1203, 1208, 1232, 1248, 1249, 1269, 1279, 1290, 1304, 1308, 1318, 1335, 1344, 1364, 1392, 1401, 1407, 1417, 1441, 1458, 1459, 1480, 1489, 1494, 1498, 1498, 1504, 1507, 1512, 1531, 1550, 1585, 1631, 1665, 2708, 3030, 3033, 3037, 3062, 3069, 3079, 3088, 3097, 3106, 3109, 3118, 3122, 3125, 3129, 3148, 3286, 3309, 3503, 3589, 3663
Zero-point energy: 9.816 eV
Entropy at 298.15 K (vibrations below 60 cm^-1 counted as 60): 684.0 J/(mol K)
Rotational constants (GHz): 0.450, 0.075, 0.071

## CC(C)(CS)c1ccc(N)c(NOC(F)(F)F)c1, C11H15F3N2OS

Vibrational wavenumbers, cm⁻¹: 19, 30, 41, 58, 63, 123, 142, 172, 191, 227, 234, 239, 248, 273, 289, 305, 324, 336, 354, 368, 414, 440, 446, 468, 481, 498, 537, 572, 620, 628, 655, 670, 690, 731, 742, 769, 796, 819, 834, 860, 887, 898, 915, 941, 953, 963, 983, 1012, 1035, 1083, 1117, 1125, 1164, 1173, 1202, 1233, 1239, 1248, 1272, 1294, 1298, 1304, 1314, 1342, 1364, 1401, 1419, 1464, 1468, 1490, 1494, 1497, 1509, 1523, 1553, 1637, 1656, 1678, 2697, 3030, 3036, 3052, 3104, 3106, 3111, 3119, 3127, 3170, 3189, 3241, 3475, 3522, 3628
Zero-point energy: 6.972 eV
Entropy at 298.15 K (vibrations below 60 cm^-1 counted as 60): 572.2 J/(mol K)
Rotational constants (GHz): 0.519, 0.226, 0.191

## CC(C)(CS)c1cccnn1, C8H12N2S

Vibrational wavenumbers, cm⁻¹: 33, 67, 144, 188, 219, 246, 258, 290, 310, 324, 343, 374, 423, 459, 534, 581, 639, 728, 757, 772, 790, 830, 887, 943, 959, 964, 1009, 1012, 1036, 1038, 1067, 1112, 1152, 1161, 1180, 1202, 1225, 1274, 1308, 1339, 1395, 1414, 1421, 1456, 1472, 1495, 1499, 1512, 1524, 1601, 1624, 2704, 3031, 3035, 3066, 3105, 3110, 3121, 3129, 3140, 3193, 3207, 3225
Zero-point energy: 5.124 eV
Entropy at 298.15 K (vibrations below 60 cm^-1 counted as 60): 430.8 J/(mol K)
Rotational constants (GHz): 1.394, 0.746, 0.655

## CC(C)(CSC1CCCCC1)c1noc(S(N)(=O)=O)n1, C12H21N3O3S2

Vibrational wavenumbers, cm⁻¹: 24, 46, 54, 59, 70, 76, 105, 134, 151, 184, 198, 220, 228, 233, 248, 262, 274, 294, 324, 332, 346, 355, 367, 382, 406, 433, 441, 466, 488, 501, 512, 533, 567, 595, 663, 713, 750, 769, 781, 804, 832, 844, 870, 889, 901, 907, 912, 919, 946, 961, 976, 1002, 1021, 1028, 1036, 1050, 1071, 1095, 1098, 1120, 1143, 1151, 1189, 1209, 1219, 1235, 1241, 1245, 1286, 1291, 1297, 1300, 1307, 1340, 1370, 1378, 1382, 1383, 1390, 1393, 1404, 1424, 1453, 1454, 1485, 1491, 1491, 1492, 1495, 1501, 1505, 1510, 1512, 1545, 1591, 1598, 3005, 3020, 3022, 3026, 3028, 3037, 3044, 3048, 3051, 3057, 3082, 3083, 3083, 3089, 3107, 3117, 3122, 3126, 3145, 3529, 3648
Zero-point energy: 9.239 eV
Entropy at 298.15 K (vibrations below 60 cm^-1 counted as 60): 616.3 J/(mol K)
Rotational constants (GHz): 0.341, 0.274, 0.181